**Calculated deprotonation enthalpy by substituent (gas phase, 298.15 K, from a machine-learned potential, ±0.6 kcal/mol)**

| substituent | molecule | product | deprotonation enthalpy (kcal/mol) |
| --- | --- | --- | --- |
| nitro | Nc1ccc([N+](=O)[O-])[nH]1 | Nc1ccc([N+](=O)[O-])[n-]1 | 334.8 |
| cyano | N#Cc1ccc(N)[nH]1 | N#Cc1ccc(N)[n-]1 | 337.6 |
| carbamoyl | NC(=O)c1ccc(N)[nH]1 | NC(=O)c1ccc(N)[n-]1 | 343.7 |
| bromo | Nc1ccc(Br)[nH]1 | Nc1ccc(Br)[n-]1 | 345.4 |
| acetamido | CC(=O)Nc1ccc(N)[nH]1 | CC(=O)Nc1ccc(N)[n-]1 | 346.1 |
| mercapto | Nc1ccc(S)[nH]1 | Nc1ccc(S)[n-]1 | 349.7 |
| hydroxymethyl | Nc1ccc(CO)[nH]1 | Nc1ccc(CO)[n-]1 | 350.5 |
| hydroxy | Nc1ccc(O)[nH]1 | Nc1ccc(O)[n-]1 | 351.4 |
| tert-butyl | CC(C)(C)c1ccc(N)[nH]1 | CC(C)(C)c1ccc(N)[n-]1 | 354.6 |
| isopropyl | CC(C)c1ccc(N)[nH]1 | CC(C)c1ccc(N)[n-]1 | 355.6 |
| ethyl | CCc1ccc(N)[nH]1 | CCc1ccc(N)[n-]1 | 356.5 |
| H | Nc1ccc[nH]1 | Nc1ccc[n-]1 | 357.7 |

| substituent | molecule | product | deprotonation enthalpy (kcal/mol) |
| --- | --- | --- | --- |
| nitro | O=[N+]([O-])CC(O)CCc1ccccc1 | O=[N+]([O-])[CH-]C(O)CCc1ccccc1 | 345.1 |
| formyl | O=CCC(O)CCc1ccccc1 | O=C[CH-]C(O)CCc1ccccc1 | 352.3 |
| acetyl | CC(=O)CC(O)CCc1ccccc1 | CC(=O)[CH-]C(O)CCc1ccccc1 | 355.3 |
| methylsulfonyl | CS(=O)(=O)CC(O)CCc1ccccc1 | CS(=O)(=O)[CH-]C(O)CCc1ccccc1 | 358.3 |
| carboxy | O=C(O)CC(O)CCc1ccccc1 | O=C(O)[CH-]C(O)CCc1ccccc1 | 358.8 |
| cyano | N#CCC(O)CCc1ccccc1 | N#C[CH-]C(O)CCc1ccccc1 | 360.7 |
| methoxycarbonyl | COC(=O)CC(O)CCc1ccccc1 | COC(=O)[CH-]C(O)CCc1ccccc1 | 362.0 |
| carbamoyl | NC(=O)CC(O)CCc1ccccc1 | NC(=O)[CH-]C(O)CCc1ccccc1 | 364.5 |

| substituent | molecule | product | deprotonation enthalpy (kcal/mol) |
| --- | --- | --- | --- |
| methylsulfonyl | CC(C)(C)CC(=O)Nc1cccc(S(C)(=O)=O)c1 | CC(C)(C)[CH-]C(=O)Nc1cccc(S(C)(=O)=O)c1 | 356.5 |
| carbamoyl | CC(C)(C)CC(=O)Nc1cccc(C(N)=O)c1 | CC(C)(C)[CH-]C(=O)Nc1cccc(C(N)=O)c1 | 358.4 |
| trifluoromethyl | CC(C)(C)CC(=O)Nc1cccc(C(F)(F)F)c1 | CC(C)(C)[CH-]C(=O)Nc1cccc(C(F)(F)F)c1 | 358.5 |
| bromo | CC(C)(C)CC(=O)Nc1cccc(Br)c1 | CC(C)(C)[CH-]C(=O)Nc1cccc(Br)c1 | 359.9 |
| acetoxy | CC(=O)Oc1cccc(NC(=O)CC(C)(C)C)c1 | CC(=O)Oc1cccc(NC(=O)[CH-]C(C)(C)C)c1 | 360.0 |
| carboxy | CC(C)(C)CC(=O)Nc1cccc(C(=O)O)c1 | CC(C)(C)[CH-]C(=O)Nc1cccc(C(=O)O)c1 | 360.4 |
| acetamido | CC(=O)Nc1cccc(NC(=O)CC(C)(C)C)c1 | CC(=O)Nc1cccc(NC(=O)[CH-]C(C)(C)C)c1 | 361.0 |
| methoxycarbonyl | COC(=O)c1cccc(NC(=O)CC(C)(C)C)c1 | COC(=O)c1cccc(NC(=O)[CH-]C(C)(C)C)c1 | 361.4 |
| ethynyl | C#Cc1cccc(NC(=O)CC(C)(C)C)c1 | C#Cc1cccc(NC(=O)[CH-]C(C)(C)C)c1 | 361.6 |
| hydroxymethyl | CC(C)(C)CC(=O)Nc1cccc(CO)c1 | CC(C)(C)[CH-]C(=O)Nc1cccc(CO)c1 | 362.5 |
| H | CC(C)(C)CC(=O)Nc1ccccc1 | CC(C)(C)[CH-]C(=O)Nc1ccccc1 | 364.6 |
| dimethylamino | CN(C)c1cccc(NC(=O)CC(C)(C)C)c1 | CN(C)c1cccc(NC(=O)[CH-]C(C)(C)C)c1 | 365.6 |